Effects of one substituent, computed (isolated molecules, 298.15 K, from a machine-learned potential, ±0.02 eV)

**Bond dissociation enthalpy**

substituent	molecule	product	bond dissociation enthalpy (eV)
cyano	N#CCNC(=O)NCCl	[CH2]C#N + [NH]C(=O)NCCl	3.520
bromo	O=C(NCCl)NCBr	[NH]C(=O)NCCl + [CH2]Br	3.998
hydroxymethyl	O=C(NCCl)NCCO	[NH]C(=O)NCCl + [CH2]CO	4.093
chloro	O=C(NCCl)NCCl	[NH]C(=O)NCCl + [CH2]Cl	3.970
dimethylamino	CN(C)CNC(=O)NCCl	[CH2]N(C)C + [NH]C(=O)NCCl	3.839
mercapto	O=C(NCS)NCCl	[NH]C(=O)NCCl + [CH2]S	3.776
benzyl	O=C(NCCl)NCCc1ccccc1	[NH]C(=O)NCCl + [CH2]Cc1ccccc1	4.132
vinyl	C=CCNC(=O)NCCl	[CH2]C=C + [NH]C(=O)NCCl	3.358

**Deprotonation enthalpy**

substituent	molecule	product	deprotonation enthalpy (eV)
4-pyridyl	CC(OS(C)(=O)=O)c1ccncc1	[CH2-]S(=O)(=O)OC(C)c1ccncc1	15.426
isopropyl	CC(C)C(C)OS(C)(=O)=O	[CH2-]S(=O)(=O)OC(C)C(C)C	15.736
methyl	CC(C)OS(C)(=O)=O	[CH2-]S(=O)(=O)OC(C)C	15.774
2-hydroxyethyl	CC(CCO)OS(C)(=O)=O	[CH2-]S(=O)(=O)OC(C)CCO	15.469
amino	CC(N)OS(C)(=O)=O	[CH2-]S(=O)(=O)OC(C)N	15.681
methoxycarbonyl	COC(=O)C(C)OS(C)(=O)=O	[CH2-]S(=O)(=O)OC(C)C(=O)OC	15.633
acetyl	CC(=O)C(C)OS(C)(=O)=O	[CH2-]S(=O)(=O)OC(C)C(C)=O	15.428
aminomethyl	CC(CN)OS(C)(=O)=O	[CH2-]S(=O)(=O)OC(C)CN	15.605

**Hydrogenation of the C=O bond with [H][H]**

substituent	molecule	product	reaction enthalpy (eV)
methyl	CC(=O)CC(=O)O	CC(O)CC(=O)O	-0.781
tert-butyl	CC(C)(C)C(=O)CC(=O)O	CC(C)(C)C(O)CC(=O)O	-0.770
trifluoromethyl	O=C(O)CC(=O)C(F)(F)F	O=C(O)CC(O)C(F)(F)F	-1.146
propargyl	C#CCC(=O)CC(=O)O	C#CCC(O)CC(=O)O	-0.852
H	O=CCC(=O)O	O=C(O)CCO	-0.933
ethyl	CCC(=O)CC(=O)O	CCC(O)CC(=O)O	-0.768
fluoromethyl	O=C(O)CC(=O)CF	O=C(O)CC(O)CF	-0.875
oxiranyl	O=C(O)CC(=O)C1CO1	O=C(O)CC(O)C1CO1	-0.845